**Geometry, computed (isolated molecules, Å, at the energy minimum)**

22
C8H9F2NO2
C 0.0259 -2.7760 -1.0192
H 2.1520 -0.3740 1.3084
H 1.8741 1.0844 0.3314
F 0.9872 -0.0022 -1.7312
C -0.8436 1.1229 0.4337
C 0.0580 0.1211 1.1278
C -0.2317 -3.7564 -1.6694
O -0.2727 2.3311 0.3877
H -1.2863 3.0681 -1.2655
H 2.2728 -1.3037 -0.9442
C 1.4928 0.1014 0.5846
N 0.3246 -1.6862 -0.2894
C -0.4155 -1.2997 0.8668
H -0.4643 -4.6136 -2.2484
C -1.0768 3.3423 -0.2356
C 1.3695 -0.7829 -0.6385
O -1.9457 0.8824 0.0152
H -0.4867 4.2498 -0.1900
H -1.4859 -1.4092 0.7258
F -0.0620 -2.0972 1.9526
H -2.0131 3.4617 0.3026
H 0.0274 0.3359 2.1948
SMILES: C#CN1[C@@H](F)C[C@@H](C(=O)OC)[C@@H]1F